Calculated vibrations (gas phase, harmonic)

**COc1ccc(C(=O)/C=C\[C@H](O)C(F)F)cc1, C12H12F2O3**

Frequencies (harmonic, cm-1): 19, 36, 61, 76, 88, 114, 138, 157, 166, 236, 240, 250, 296, 303, 352, 396, 420, 425, 468, 493, 510, 535, 569, 626, 630, 648, 699, 730, 743, 798, 813, 826, 845, 872, 942, 963, 1000, 1007, 1022, 1036, 1077, 1080, 1103, 1130, 1137, 1179, 1182, 1196, 1214, 1239, 1271, 1283, 1298, 1334, 1344, 1358, 1376, 1408, 1444, 1460, 1480, 1482, 1508, 1516, 1555, 1618, 1654, 1663, 1702, 3028, 3029, 3101, 3125, 3166, 3177, 3194, 3203, 3205, 3218, 3227, 3710
Zero-point energy: 587.5 kJ/mol
Entropy at 298.15 K (vibrations below 60 cm^-1 counted as 60): 533.9 J/(mol K)
Rotational constants (GHz): 1.476, 0.157, 0.148

**C[C@H](c1cccc(S(C)(=O)=O)c1Br)[C@H]1CCC[C@H]1N, C14H20BrNO2S**

Frequencies (harmonic, cm-1): 18, 29, 51, 68, 80, 94, 139, 147, 157, 159, 190, 194, 204, 233, 250, 266, 282, 291, 303, 318, 337, 380, 406, 421, 466, 491, 520, 528, 542, 599, 626, 659, 689, 728, 738, 779, 799, 813, 828, 845, 871, 902, 920, 947, 954, 970, 978, 981, 1006, 1016, 1033, 1042, 1048, 1054, 1091, 1129, 1135, 1154, 1158, 1188, 1195, 1204, 1216, 1226, 1265, 1275, 1279, 1296, 1314, 1328, 1344, 1346, 1350, 1362, 1372, 1380, 1399, 1408, 1416, 1447, 1457, 1466, 1483, 1488, 1493, 1504, 1505, 1516, 1608, 1626, 1660, 2993, 3008, 3033, 3047, 3056, 3062, 3073, 3088, 3093, 3099, 3112, 3116, 3123, 3166, 3182, 3185, 3204, 3222, 3500, 3583
Zero-point energy: 851.8 kJ/mol
Entropy at 298.15 K (vibrations below 60 cm^-1 counted as 60): 601.4 J/(mol K)
Rotational constants (GHz): 0.533, 0.173, 0.158

**C[C@H](c1cccc(S(C)(=O)=O)c1Br)[C@H]1CCC[C@@H]1N, C14H20BrNO2S**

Frequencies (harmonic, cm-1): 14, 30, 38, 64, 69, 98, 136, 150, 158, 187, 192, 210, 217, 234, 252, 272, 285, 293, 324, 332, 343, 371, 409, 429, 474, 493, 519, 536, 541, 550, 608, 614, 635, 728, 737, 778, 800, 822, 845, 862, 875, 925, 932, 938, 953, 976, 978, 983, 1006, 1024, 1041, 1046, 1053, 1058, 1100, 1115, 1132, 1150, 1156, 1188, 1192, 1205, 1220, 1255, 1267, 1272, 1280, 1293, 1304, 1322, 1337, 1350, 1350, 1356, 1375, 1380, 1400, 1405, 1411, 1443, 1457, 1466, 1483, 1494, 1498, 1504, 1511, 1515, 1608, 1625, 1658, 2946, 3030, 3037, 3040, 3042, 3053, 3062, 3080, 3093, 3095, 3108, 3109, 3115, 3165, 3184, 3185, 3204, 3223, 3493, 3578
Zero-point energy: 851.5 kJ/mol
Entropy at 298.15 K (vibrations below 60 cm^-1 counted as 60): 599.8 J/(mol K)
Rotational constants (GHz): 0.553, 0.167, 0.152

**CS(=O)(=O)[C@H]1CC[C@@H](CF)C1=O, C7H11FO3S**

Frequencies (harmonic, cm-1): 33, 60, 96, 141, 164, 180, 202, 217, 266, 288, 333, 355, 384, 485, 493, 561, 576, 608, 649, 716, 781, 857, 867, 922, 955, 972, 983, 989, 1036, 1065, 1097, 1135, 1165, 1174, 1192, 1197, 1243, 1262, 1283, 1301, 1331, 1351, 1357, 1371, 1375, 1425, 1458, 1468, 1498, 1509, 1527, 1789, 3026, 3061, 3064, 3068, 3081, 3108, 3126, 3132, 3141, 3169, 3180
Zero-point energy: 477.9 kJ/mol
Entropy at 298.15 K (vibrations below 60 cm^-1 counted as 60): 454.9 J/(mol K)
Rotational constants (GHz): 1.507, 0.565, 0.522

**C[Si](C)(C)O/N=C(/N)c1nnno1, C5H11N5O2Si**

Frequencies (harmonic, cm-1): 21, 34, 61, 68, 126, 140, 146, 153, 184, 187, 201, 221, 242, 260, 300, 309, 378, 413, 529, 577, 617, 631, 644, 678, 690, 700, 704, 707, 770, 775, 782, 825, 872, 875, 912, 996, 1002, 1048, 1083, 1188, 1290, 1292, 1298, 1299, 1421, 1453, 1453, 1460, 1460, 1466, 1467, 1478, 1539, 1633, 1680, 3032, 3033, 3035, 3114, 3115, 3118, 3124, 3125, 3125, 3568, 3685
Zero-point energy: 465.4 kJ/mol
Entropy at 298.15 K (vibrations below 60 cm^-1 counted as 60): 523.1 J/(mol K)
Rotational constants (GHz): 1.304, 0.398, 0.338

**N#CN1CCN(c2ccccc2)CC1, C11H13N3**

Frequencies (harmonic, cm-1): 47, 63, 98, 123, 174, 246, 260, 270, 305, 388, 416, 442, 475, 479, 534, 547, 605, 625, 643, 708, 753, 771, 777, 842, 872, 910, 940, 979, 982, 1000, 1015, 1028, 1052, 1073, 1088, 1107, 1129, 1173, 1184, 1194, 1205, 1225, 1235, 1259, 1300, 1328, 1350, 1362, 1371, 1376, 1401, 1416, 1435, 1488, 1491, 1495, 1501, 1508, 1536, 1630, 1652, 2276, 2960, 2968, 3014, 3016, 3102, 3119, 3120, 3128, 3181, 3187, 3197, 3209, 3215
Zero-point energy: 595.6 kJ/mol
Entropy at 298.15 K (vibrations below 60 cm^-1 counted as 60): 446.8 J/(mol K)
Rotational constants (GHz): 2.610, 0.321, 0.295